Bond strengths, calculated (isolated molecules, 298.15 K, some bonds left out, ±0.5 kcal/mol)

**CC(Oc1cnoc1)SCN(C)C**

bond	radicals formed	bond dissociation enthalpy (kcal/mol)
C-O	C[CH]SCN(C)C + [O]c1cnoc1	58.5
C-S	CC([S])Oc1cnoc1 + [CH2]N(C)C	67.6
C-S	C[CH]Oc1cnoc1 + CN(C)C[S]	70.6
C-N	[CH2]SC(C)Oc1cnoc1 + C[N]C	74.1
C-N	C[N]CSC(C)Oc1cnoc1 + methyl radical, [CH3]	79.2
C-H	CC(Oc1cnoc1)S[CH]N(C)C + hydrogen atom, [H]	87.3
C-C	methyl radical, [CH3] + CN(C)CS[CH]Oc1cnoc1	87.4
C-H	C[C](Oc1cnoc1)SCN(C)C + hydrogen atom, [H]	93.2
C-H	[CH2]N(C)CSC(C)Oc1cnoc1 + hydrogen atom, [H]	93.8
C-O	CC([O])SCN(C)C + [c]1cnoc1	100.4
C-H	[CH2]C(Oc1cnoc1)SCN(C)C + hydrogen atom, [H]	102.7
C-H	CC(Oc1[c]noc1)SCN(C)C + hydrogen atom, [H]	116.4
C-H	CC(Oc1[c]onc1)SCN(C)C + hydrogen atom, [H]	116.8

**CC(=O)NC(O)CC(=O)CBr**

bond	radicals formed	bond dissociation enthalpy (kcal/mol)
C-Br	[CH2]C(=O)CC(O)NC(C)=O + bromine atom, [Br]	62.7
C-C	CC(=O)N[CH]O + [CH2]C(=O)CBr	81.9
C-C	CC(=O)NC(O)C[C]=O + [CH2]Br	84.5
C-C	[CH2]C(O)NC(C)=O + O=[C]CBr	87.1
C-C	methyl radical, [CH3] + O=[C]NC(O)CC(=O)CBr	90.9
C-H	CC(=O)NC(O)CC(=O)[CH]Br + hydrogen atom, [H]	91.9
C-H	CC(=O)N[C](O)CC(=O)CBr + hydrogen atom, [H]	92.1
C-O	CC(=O)N[CH]CC(=O)CBr + hydroxyl radical, [OH]	95.8
C-H	CC(=O)NC(O)[CH]C(=O)CBr + hydrogen atom, [H]	97.1
C-H	[CH2]C(=O)NC(O)CC(=O)CBr + hydrogen atom, [H]	98.4
C-N	CC([NH])=O + O=C(CBr)C[CH]O	98.9
C-N	acetyl radical, C[C]=O + [NH]C(O)CC(=O)CBr	99.7
N-H	CC(=O)[N]C(O)CC(=O)CBr + hydrogen atom, [H]	110.2
O-H	CC(=O)NC([O])CC(=O)CBr + hydrogen atom, [H]	110.9

**CSc1cncc(C(C)(C)C)c1**

bond	radicals formed	bond dissociation enthalpy (kcal/mol)
C-S	methyl radical, [CH3] + CC(C)(C)c1cncc([S])c1	66.3
C-C	CSc1cncc([C](C)C)c1 + methyl radical, [CH3]	75.4
C-S	C[S] + CC(C)(C)c1c[c]cnc1	85.5
C-H	[CH2]Sc1cncc(C(C)(C)C)c1 + hydrogen atom, [H]	93.2
C-C	CSc1c[c]cnc1 + tert-butyl radical, C[C](C)C	98.3
C-H	[CH2]C(C)(C)c1cncc(SC)c1 + hydrogen atom, [H]	101.3
C-H	CSc1[c]ncc(C(C)(C)C)c1 + hydrogen atom, [H]	105.4
C-H	CSc1cn[c]c(C(C)(C)C)c1 + hydrogen atom, [H]	106.0
C-H	CSc1[c]c(C(C)(C)C)cnc1 + hydrogen atom, [H]	109.6

**CCCOC(=O)C(O)Cl**

bond	radicals formed	bond dissociation enthalpy (kcal/mol)
C-Cl	CCCOC(=O)[CH]O + chlorine atom, [Cl]	70.1
C-C	CCCO[C]=O + O[CH]Cl	88.3
C-H	CCCOC(=O)[C](O)Cl + hydrogen atom, [H]	90.0
C-C	ethyl radical, [CH2]C + [CH2]OC(=O)C(O)Cl	90.9
C-C	methyl radical, [CH3] + [CH2]COC(=O)C(O)Cl	91.3
C-O	CCCOC(=O)[CH]Cl + hydroxyl radical, [OH]	91.6
C-H	CC[CH]OC(=O)C(O)Cl + hydrogen atom, [H]	99.1
C-H	C[CH]COC(=O)C(O)Cl + hydrogen atom, [H]	99.2
C-H	[CH2]CCOC(=O)C(O)Cl + hydrogen atom, [H]	102.1
C-O	CCC[O] + O=[C]C(O)Cl	103.3
O-H	CCCOC(=O)C([O])Cl + hydrogen atom, [H]	110.8

**N#Cc1cc(N)on1**

bond	radicals formed	bond dissociation enthalpy (kcal/mol)
N-H	N#Cc1cc([NH])on1 + hydrogen atom, [H]	89.4
C-N	N#Cc1c[c]on1 + amino radical, [NH2]	114.7
C-H	N#Cc1[c]c(N)on1 + hydrogen atom, [H]	123.3
C-C	[C]#N + Nc1c[c]no1	132.8

**OCCOCC1CC1**

bond	radicals formed	bond dissociation enthalpy (kcal/mol)
C-O	[O]CCO + [CH2]C1CC1	83.8
C-C	[CH2]O + [CH2]OCC1CC1	85.2
C-O	[CH2]CO + [O]CC1CC1	87.1
C-H	OCCO[CH]C1CC1 + hydrogen atom, [H]	94.2
C-H	O[CH]COCC1CC1 + hydrogen atom, [H]	94.8
C-H	OC[CH]OCC1CC1 + hydrogen atom, [H]	95.9
C-C	[CH2]OCCO + [CH]1CC1	96.1
C-O	hydroxyl radical, [OH] + [CH2]COCC1CC1	96.3
O-H	[O]CCOCC1CC1 + hydrogen atom, [H]	107.0
C-H	OCCOC[C]1CC1 + hydrogen atom, [H]	107.2
C-H	OCCOCC1[CH]C1 + hydrogen atom, [H]	109.2